Calculated enthalpies of isomers of C8H10O3S (isolated molecules, 298.15 K, machine-learned potential, ±2 kJ/mol)

isomer	ΔH relative to the lowest isomer listed (kJ/mol)
O=C(Cc1cccs1)OCCO	0.0
COCOC(=O)Cc1cccs1	32.2
COCC(=O)OCc1cccs1	57.1
C#CCCC(=O)SCCC(=O)O	79.4
CC#CCC(=O)OC(=O)CSC	116.8
CC#CCC(=O)SCC(=O)OC	124.7
C[S@](=O)CC(=O)Cc1ccco1	126.4
C#CCCC(=O)SCC(=O)OC	133.6